# Conformers (calculated, isolated molecules, atoms numbered as in the SMILES, hydrogens last, ±0.4 kJ/mol)

## Cc1ccc(C2CC2)cc1O

| conformer | shape | relative energy (kJ/mol) |
| --- | --- | --- |
| 1 | C4-C5-C6-C7 -145°; C9-C10-O11-H23 0° | 0.00 |
| 2 | C4-C5-C6-C7 35°; C9-C10-O11-H23 0° | 0.03 |
| 3 | C4-C5-C6-C7 55°; C9-C10-O11-H23 0° | 3.41 |

## CSc1ccc([Si](C)(C)C)c(C(N)=O)c1

| conformer | shape | relative energy (kJ/mol) |
| --- | --- | --- |
| 1 | C1-S2-C3-C4 1°; C5-C6-Si7-C8 14°; C6-C11-C12-N13 149°; C11-C12-N13-H30 -19° | 0.00 |
| 2 | C1-S2-C3-C4 -179°; C5-C6-Si7-C8 15°; C6-C11-C12-N13 146°; C11-C12-N13-H30 -173° | 0.94 |
| 3 | C1-S2-C3-C4 121°; C5-C6-Si7-C8 14°; C6-C11-C12-N13 146°; C11-C12-N13-H30 -174° | 5.05 |
| 4 | C1-S2-C3-C4 -2°; C5-C6-Si7-C8 102°; C6-C11-C12-N13 51°; C11-C12-N13-H30 18° | 11.72 |

## CC(=O)CC(=O)CC1CCC1

| conformer | shape | relative energy (kJ/mol) |
| --- | --- | --- |
| 1 | C1-C2-C4-C5 87°; C2-C4-C5-O6 -89°; C4-C5-C7-C8 -167°; C5-C7-C8-C9 173° | 0.00 |
| 2 | C1-C2-C4-C5 -75°; C2-C4-C5-O6 76°; C4-C5-C7-C8 66°; C5-C7-C8-C9 168° | 1.03 |
| 3 | C1-C2-C4-C5 -86°; C2-C4-C5-O6 86°; C4-C5-C7-C8 176°; C5-C7-C8-C9 175° | 1.13 |
| 4 | C1-C2-C4-C5 -86°; C2-C4-C5-O6 92°; C4-C5-C7-C8 -81°; C5-C7-C8-C9 -170° | 3.74 |
| 5 | C1-C2-C4-C5 -87°; C2-C4-C5-O6 99°; C4-C5-C7-C8 -82°; C5-C7-C8-C9 180° | 4.15 |

## COC(=O)[C@@H](O)Br

| conformer | shape | relative energy (kJ/mol) |
| --- | --- | --- |
| 1 | C1-O2-C3-O4 -4°; O2-C3-C5-O6 160°; C3-C5-O6-H12 28°; hydrogen bond O6-H···O4 2.15 Å | 0.00 |
| 2 | C1-O2-C3-O4 2°; O2-C3-C5-O6 -34°; C3-C5-O6-H12 43° | 8.84 |
| 3 | C1-O2-C3-O4 175°; O2-C3-C5-O6 161°; C3-C5-O6-H12 25°; hydrogen bond O6-H···O4 2.04 Å | 27.72 |